# Computed bond strengths (gas phase, 298.15 K, from a machine-learned potential, ±1.9 kJ/mol)

## C#CCn1ccnn1

bond: radicals formed, bond dissociation enthalpy (kJ/mol)
C-C: [C]#C + [CH2]n1ccnn1, 486.8
C-N: C#C[CH2] + C1=CN=N[N]1, 339.3
C-H: [C]#CCn1ccnn1 + [H] (hydrogen atom), 560.8
C-H: C#C[CH]n1ccnn1 + [H] (hydrogen atom), 349.2
C-H: C#CCn1[c]cnn1 + [H] (hydrogen atom), 508.7
C-H: C#CCn1c[c]nn1 + [H] (hydrogen atom), 500.1

## C=C(C)n1ccnn1

C-C: C=[C]n1ccnn1 + [CH3] (methyl radical), 435.2
C-N: C=[C]C + C1=CN=N[N]1, 444.7
C-H: [CH]=C(C)n1ccnn1 + [H] (hydrogen atom), 473.0
C-H: [CH2]C(=C)n1ccnn1 + [H] (hydrogen atom), 376.3
C-H: C=C(C)n1[c]cnn1 + [H] (hydrogen atom), 504.4
C-H: C=C(C)n1c[c]nn1 + [H] (hydrogen atom), 500.7

## C=CCc1cnn[nH]1

C-C: [CH]=C (vinyl radical) + [CH2]c1cnn[nH]1, 373.5
C-C: [CH2]C=C (allyl radical) + [c]1cnn[nH]1, 410.4
C-H: [CH]=CCc1cnn[nH]1 + [H] (hydrogen atom), 466.3
C-H: C=[C]Cc1cnn[nH]1 + [H] (hydrogen atom), 456.6
C-H: C=C[CH]c1cnn[nH]1 + [H] (hydrogen atom), 330.8
C-H: C=CCc1[c]nn[nH]1 + [H] (hydrogen atom), 500.6
N-H: C=CCC1=CN=N[N]1 + [H] (hydrogen atom), 440.1